Enthalpies of isomers of C15H24N2O6 (calculated, gas phase, 298.15 K, from a machine-learned potential, ±0.014 eV):

isomer	relative enthalpy (eV)
CC(=O)[C@H]1C[C@H](O[C@H]2CC[C@H]3COC[C@@H](CO)[C@H]32)N[C@H]1[N+](=O)[O-]	0.418
CC(=O)[C@H]1C[C@H](O[C@H]2CC[C@@H]3COC[C@@H](CO)[C@H]32)N[C@@H]1[N+](=O)[O-]	0.165
CC(=O)[C@H]1C[C@H](O[C@H]2CC[C@H]3COC[C@@H](CO)[C@@H]32)N[C@H]1[N+](=O)[O-]	0.104
CC(=O)[C@H]1C[C@H](O[C@@H]2CC[C@H]3COC[C@H](CO)[C@H]32)N[C@@H]1[N+](=O)[O-]	0.000